# Proton affinities (calculated, gas phase, 298.15 K, ±2 kJ/mol)

## CCOc1ncn[nH]1

| ion formed | atom | proton affinity (kJ/mol) |
| --- | --- | --- |
| CCOc1[nH]nc[nH+]1 | N | 905.1 |
| CCOc1nc[nH+][nH]1 | N | 883.7 |
| CC[OH+]c1ncn[nH]1 | O | 716.3 |

## N#CC(N)CC(N)=O

| ion formed | atom | proton affinity (kJ/mol) |
| --- | --- | --- |
| N#CC([NH3+])CC(N)=O | N | 900.0 |
| N#CC(N)CC(N)=[OH+] | O | 895.8 |

## NNc1nnc(N)o1

| ion formed | atom | proton affinity (kJ/mol) |
| --- | --- | --- |
| NNc1[nH+]nc(N)o1 | N | 948.4 |
| NNc1n[nH+]c(N)o1 | N | 926.9 |
| Nc1nnc(N[NH3+])o1 | N | 850.2 |
| N[NH2+]c1nnc(N)o1 | N | 810.3 |
| NNc1nnc([NH3+])o1 | N | 796.8 |

## C#CCNC(=O)C(C#C)CN

| ion formed | atom | proton affinity (kJ/mol) |
| --- | --- | --- |
| C#CCNC(=O)C(C#C)C[NH3+] | N | 956.4 |

## Nc1ccc(C=S)cc1

| ion formed | atom | proton affinity (kJ/mol) |
| --- | --- | --- |
| Nc1ccc(C=[SH+])cc1 | S | 927.4 |
| [NH3+]c1ccc(C=S)cc1 | N | 851.6 |

## Nc1ccc(CN(C=O)CBr)cc1

| ion formed | atom | proton affinity (kJ/mol) |
| --- | --- | --- |
| Nc1ccc(CN(C=[OH+])CBr)cc1 | O | 888.4 |
| [NH3+]c1ccc(CN(C=O)CBr)cc1 | N | 876.7 |

## OB(O)c1ccc(OC(F)(F)F)cc1Cl

| ion formed | atom | proton affinity (kJ/mol) |
| --- | --- | --- |
| OB([OH2+])c1ccc(OC(F)(F)F)cc1Cl | O | 751.1 |
| OB(O)c1ccc([OH+]C(F)(F)F)cc1Cl | O | 667.8 |

## COCc1cc(C)[nH]n1

| ion formed | atom | proton affinity (kJ/mol) |
| --- | --- | --- |
| COCc1cc(C)[nH][nH+]1 | N | 945.7 |
| C[OH+]Cc1cc(C)[nH]n1 | O | 871.3 |